Reaction enthalpies from bond strengths, computed (gas phase, 298.15 K, bond dissociation enthalpies in kcal/mol, machine-learned potential, ±0.6 kcal/mol):

NCc1c[nH]c2cc(C(F)(F)F)ccc12 + Cl (hydrogen chloride) → NCc1c[nH]c2c(Cl)c(C(F)(F)F)ccc12 + [H][H] (hydrogen); broken C-H in NCc1c[nH]c2cc(C(F)(F)F)ccc12 114.9, Cl-H in Cl (hydrogen chloride) 103.0; formed C-Cl in NCc1c[nH]c2c(Cl)c(C(F)(F)F)ccc12 97.2, H-H in [H][H] (hydrogen) 104.1; ΔH 217.9 - 201.3 = 16.6 kcal/mol